Conformers (calculated, gas phase, atoms numbered as in the SMILES, hydrogens last, from a machine-learned potential, ±0.1 kcal/mol):

**CC[C@@H](C)SC**

conformer: shape, energy above the lowest (kcal/mol)
- 1: C1-C2-C3-C4 170°; C2-C3-S5-C6 168°, 0.00
- 2: C1-C2-C3-C4 176°; C2-C3-S5-C6 -59°, 0.14
- 3: C1-C2-C3-C4 61°; C2-C3-S5-C6 168°, 0.23
- 4: C1-C2-C3-C4 -61°; C2-C3-S5-C6 166°, 0.66
- 5: C1-C2-C3-C4 63°; C2-C3-S5-C6 -65°, 0.77

**CC[C@@H](C)[SiH3]**

- 1: C1-C2-C3-C4 171°, 0.00
- 2: C1-C2-C3-C4 63°, 0.03
- 3: C1-C2-C3-C4 -65°, 0.53

**CC[C@@H](C)c1ccc(C#N)cc1**

- 1: C1-C2-C3-C4 176°; C2-C3-C5-C6 119°, 0.00
- 2: C1-C2-C3-C4 64°; C2-C3-C5-C6 -64°, 0.77
- 3: C1-C2-C3-C4 -64°; C2-C3-C5-C6 81°, 1.20
- 4: C1-C2-C3-C4 -50°; C2-C3-C5-C6 -2°, 3.12

**CC[C@@H](C)c1ccc(C)cc1**

- 1: C1-C2-C3-C4 175°; C2-C3-C5-C6 118°, 0.00
- 2: C1-C2-C3-C4 63°; C2-C3-C5-C6 115°, 0.84
- 3: C1-C2-C3-C4 -66°; C2-C3-C5-C6 -102°, 1.23
- 4: C1-C2-C3-C4 -50°; C2-C3-C5-C6 176°, 3.24

**C#C[C@@H](C)CCC#N**

- 1: C2-C3-C5-C6 60°; C3-C5-C6-C7 63°, 0.00
- 2: C2-C3-C5-C6 59°; C3-C5-C6-C7 179°, 0.48
- 3: C2-C3-C5-C6 -61°; C3-C5-C6-C7 177°, 1.17
- 4: C2-C3-C5-C6 177°; C3-C5-C6-C7 -56°, 1.22
- 5: C2-C3-C5-C6 -61°; C3-C5-C6-C7 -81°, 1.69

**C#C[C@@H](C)CCC(=O)OC**

- 1: C2-C3-C5-C6 60°; C3-C5-C6-C7 70°; C5-C6-C7-O8 10°; C6-C7-O9-C10 -179°, 0.00
- 2: C2-C3-C5-C6 60°; C3-C5-C6-C7 179°; C5-C6-C7-O8 1°; C6-C7-O9-C10 180°, 0.74
- 3: C2-C3-C5-C6 60°; C3-C5-C6-C7 177°; C5-C6-C7-O8 -91°; C6-C7-O9-C10 -177°, 1.50
- 4: C2-C3-C5-C6 61°; C3-C5-C6-C7 63°; C5-C6-C7-O8 -147°; C6-C7-O9-C10 178°, 1.55
- 5: C2-C3-C5-C6 179°; C3-C5-C6-C7 -64°; C5-C6-C7-O8 -15°; C6-C7-O9-C10 178°, 1.58